## Enthalpies of isomers, computed (isolated molecules, 298.15 K)

### C11H14O2 (±0.2 kcal/mol)

isomer                              enthalpy above the lowest of these (kcal/mol)
C=C(C)[C@H]1C=C[C@@H](C(=O)OC)C=C1  0.0
C=C(C)[C@H]1C=C[C@H](C(=O)OC)C=C1   0.4

### C12H11NO2 (±0.2 kcal/mol)

isomer                      enthalpy above the lowest of these (kcal/mol)
CC(=O)/C=C/OCc1ccc(C#N)cc1  0.0
CC(=O)/C=C\OCc1ccc(C#N)cc1  2.8

### C9H9NO4 (±0.6 kcal/mol)

isomer                               enthalpy above the lowest of these (kcal/mol)
O=C(O)CC(=O)Nc1cccc(O)c1             0.0
C#CC[C@@H]1C(=O)NC(=O)[C@H]1C(=O)OC  39.6
O=C[C@@H](C[N+](=O)[O-])Oc1ccccc1    105.1

### C8H13NO2S (±0.2 kcal/mol)

isomer                        enthalpy above the lowest of these (kcal/mol)
C=C[C@@H](S/C=C/N(C)C)C(=O)O  0.0
C=C[C@@H](S/C=C\N(C)C)C(=O)O  4.4

### C11H10BrN3O2 (±0.7 kcal/mol)

isomer                                       enthalpy above the lowest of these (kcal/mol)
N#C[C@@H]1[C@@H](C(=O)Oc2ncccn2)CC[C@@H]1Br  0.0
O=C(CCn1ccc(Br)c1)Oc1cccnn1                  30.4

### C7H8F4O (±0.2 kcal/mol)

isomer                       enthalpy above the lowest of these (kcal/mol)
C=C[C@@H](O/C=C/C(F)F)C(F)F  0.0
C=C[C@@H](O/C=C\C(F)F)C(F)F  0.3

### C15H17FN4OS (±0.9 kcal/mol)

isomer                                            enthalpy above the lowest of these (kcal/mol)
Fc1cc(S[C@@H]2CCc3cncnc3[C@H]3OCCC[C@H]32)[nH]n1  0.0
COCCc1cn[nH]c1N(C)c1cc(F)cc2nc(C)sc12             1.2

### C7H12N2O (±0.5 kcal/mol)

isomer              enthalpy above the lowest of these (kcal/mol)
CC(C)c1nc(CN)co1    0.0
CCc1nc(N(C)C)co1    9.4
CC(C)(C)c1cc(N)no1  16.5
CC(C)(C)c1cc(N)on1  17.8
CC(C)c1cc(CN)no1    23.9
CCc1cc(N(C)C)on1    31.3